Calculated geometry (gas phase, Å, at the energy minimum)

**Cc1ncnc2ccc(Cl)cc12, C9H7ClN2**

19
C9H7ClN2
C -1.723 -1.072 -1.730
C -0.338 -0.884 -1.195
N 0.642 -1.522 -1.796
C 1.896 -1.344 -1.301
N 2.259 -0.605 -0.285
C 1.255 0.064 0.350
C 1.574 0.884 1.456
C 0.587 1.568 2.114
C -0.752 1.451 1.684
Cl -1.971 2.330 2.539
C -1.098 0.667 0.615
C -0.086 -0.043 -0.071
H -2.377 -1.499 -0.969
H -1.684 -1.740 -2.584
H -2.153 -0.119 -2.037
H 2.677 -1.884 -1.819
H 2.608 0.952 1.761
H 0.814 2.199 2.961
H -2.131 0.597 0.307

Rotational constants (GHz): 1.690, 0.568, 0.426

**COCc1ccc([S@](C)=O)cc1, C9H12O2S**

24
C9H12O2S
C 0.434 -3.578 0.986
O -0.659 -3.368 0.115
C -0.331 -2.496 -0.945
C -0.122 -1.070 -0.494
C -1.035 -0.485 0.387
C -0.862 0.824 0.809
C 0.220 1.558 0.330
S 0.484 3.242 0.877
C -0.781 3.980 -0.170
O 1.786 3.681 0.325
C 1.144 0.992 -0.533
C 0.966 -0.328 -0.940
H 0.104 -4.276 1.748
H 0.754 -2.647 1.461
H 1.283 -4.007 0.445
H -1.170 -2.548 -1.638
H 0.565 -2.850 -1.468
H -1.865 -1.074 0.753
H -1.558 1.268 1.510
H -0.521 3.773 -1.206
H -1.752 3.559 0.083
H -0.767 5.049 0.025
H 1.990 1.584 -0.855
H 1.688 -0.785 -1.604

Rotational constants (GHz): 2.351, 0.366, 0.353

**CCO[C@H]1CC[C@H](/C=C/c2ccccc2)N1, C14H19NO**

35
C14H19NO
C 3.441 -3.405 -1.948
C 3.023 -2.670 -0.697
O 3.150 -1.283 -0.931
C 2.970 -0.496 0.246
C 3.237 0.956 -0.149
C 1.840 1.590 -0.299
C 0.862 0.416 -0.155
C -0.451 0.785 0.446
C -1.627 0.609 -0.166
C -2.948 0.954 0.372
C -4.052 0.953 -0.485
C -5.320 1.284 -0.022
C -5.509 1.616 1.313
C -4.420 1.608 2.182
C -3.155 1.280 1.718
N 1.620 -0.459 0.745
H 2.815 -3.108 -2.788
H 3.343 -4.480 -1.805
H 4.476 -3.177 -2.193
H 1.988 -2.926 -0.441
H 3.655 -2.960 0.152
H 3.641 -0.882 1.018
H 3.820 1.459 0.618
H 3.806 0.968 -1.075
H 1.656 2.304 0.504
H 1.706 2.108 -1.246
H 0.698 -0.048 -1.135
H -0.397 1.220 1.439
H -1.626 0.185 -1.166
H -3.908 0.696 -1.526
H -6.159 1.282 -0.705
H -6.493 1.872 1.678
H -4.560 1.854 3.225
H -2.323 1.264 2.409
H 1.201 -1.371 0.867

Rotational constants (GHz): 1.269, 0.180, 0.169

**CCO[C@H]1CC[C@@H](/C=C\c2ccccc2)N1, C14H19NO**

35
C14H19NO
C -3.270 -2.531 -3.439
C -2.414 -1.331 -3.116
O -2.761 -0.874 -1.823
C -2.039 0.280 -1.437
C -2.490 0.632 -0.028
C -1.514 -0.166 0.830
C -0.192 0.025 0.081
C 0.810 -1.061 0.320
C 1.976 -0.966 0.972
C 2.520 0.220 1.655
C 1.732 1.060 2.447
C 2.283 2.174 3.071
C 3.634 2.465 2.920
C 4.435 1.625 2.152
C 3.884 0.510 1.534
N -0.615 0.021 -1.330
H -3.025 -2.912 -4.429
H -3.100 -3.322 -2.711
H -4.326 -2.266 -3.419
H -1.353 -1.587 -3.142
H -2.583 -0.526 -3.844
H -2.229 1.069 -2.174
H -2.350 1.701 0.142
H -3.535 0.381 0.131
H -1.453 0.176 1.861
H -1.789 -1.221 0.828
H 0.237 0.993 0.357
H 0.552 -2.006 -0.146
H 2.619 -1.840 0.979
H 0.689 0.820 2.600
H 1.658 2.808 3.684
H 4.062 3.330 3.406
H 5.489 1.837 2.037
H 4.510 -0.142 0.939
H -0.052 0.625 -1.907

Rotational constants (GHz): 1.478, 0.207, 0.194

**C=C[C@H](O)NC(=O)c1ccccc1, C10H11NO2**

24
C10H11NO2
C 3.858 0.047 2.158
C 2.905 -0.722 1.641
C 2.372 -0.567 0.251
O 3.014 0.496 -0.398
N 0.932 -0.378 0.323
C 0.238 -0.291 -0.847
O 0.791 -0.453 -1.927
C -1.222 0.001 -0.742
C -1.948 -0.206 0.430
C -3.307 0.081 0.468
C -3.945 0.578 -0.663
C -3.224 0.778 -1.837
C -1.868 0.485 -1.879
H 4.208 -0.112 3.167
H 4.305 0.838 1.575
H 2.459 -1.524 2.217
H 2.526 -1.490 -0.314
H 2.688 0.474 -1.305
H 0.564 0.093 1.132
H -1.467 -0.622 1.306
H -3.868 -0.091 1.376
H -5.001 0.803 -0.632
H -3.720 1.160 -2.718
H -1.290 0.623 -2.781

Rotational constants (GHz): 2.090, 0.388, 0.341